**Deprotonation enthalpies (computed, isolated molecules, 298.15 K, from a machine-learned potential, ±2 kJ/mol)**

CC(=O)NC=[N+](C)[O-]:

ion formed: atom | deprotonation enthalpy (kJ/mol)
- [CH2-]C(=O)NC=[N+](C)[O-]: C | 1508.7

CS(=O)(=O)C(O)C(=O)OCO:

- CS(=O)(=O)[C-](O)C(=O)OCO: C | 1430.6
- [CH2-]S(=O)(=O)C(O)C(=O)OCO: C | 1474.4

C[Si](C)(C)C(=NO)c1cnncn1:

- C[Si](C)(C)C(=N[O-])c1cnncn1: O | 1381.8

O=[N+]([O-])c1ccc(C#CCCCO)cc1:

- O=[N+]([O-])c1ccc(C#CCCC[O-])cc1: O | 1525.3

O=C(NCCc1ccccc1)NC[N+](=O)[O-]:

- O=C([N-]C[N+](=O)[O-])NCCc1ccccc1: N | 1427.9
- O=C(N[CH-][N+](=O)[O-])NCCc1ccccc1: C | 1436.2
- O=C([N-]CCc1ccccc1)NC[N+](=O)[O-]: N | 1450.1

Sc1cccc2cc(C3CC3)[nH]c12:

- [S-]c1cccc2cc(C3CC3)[nH]c12: S | 1402.9
- Sc1cccc2cc(C3CC3)[n-]c12: N | 1441.0

C=C(C)C(O)C(=O)C[N+](=O)[O-]:

- C=C(C)C(O)C(=O)[CH-][N+](=O)[O-]: C | 1352.6
- C=C(C)[C-](O)C(=O)C[N+](=O)[O-]: C | 1410.7
- C=C(C)C([O-])C(=O)C[N+](=O)[O-]: O | 1451.9

CPC(C)=O:

- [CH2-]C(=O)PC: C | 1504.7

C#Cc1cnccc1OC:

- [C-]#Cc1cnccc1OC: C | 1534.6

OCc1cccc(C=CCC2CC2)c1:

- [O-]Cc1cccc(C=CCC2CC2)c1: O | 1540.0

CC(=O)Nc1cc2cccc(N(C)C)c2[nH]1:

- CC(=O)[N-]c1cc2cccc(N(C)C)c2[nH]1: N | 1413.8
- CC(=O)Nc1cc2cccc(N(C)C)c2[n-]1: N | 1428.4
- [CH2-]C(=O)Nc1cc2cccc(N(C)C)c2[nH]1: C | 1497.7